**Calculated bonds broken and formed (isolated molecules, 298.15 K, bond dissociation enthalpies in kJ/mol, ±2 kJ/mol)**

NC(=O)C1CN(Br)CCO1 + N -> NC(=O)C1CN(N)CCO1 + Br; broken N-Br in NC(=O)C1CN(Br)CCO1 201.7, N-H in N 448.6; formed N-N in NC(=O)C1CN(N)CCO1 270.8, Br-H in Br 364.7; ΔH 650.3 - 635.5 = 14.8 kJ/mol

OC(Br)C(O)Cc1ccc(F)cc1 + F -> OC(F)Cc1ccc(F)cc1 + OCBr; broken C-C in OC(Br)C(O)Cc1ccc(F)cc1 369.8, F-H in F 570.3; formed C-F in OC(F)Cc1ccc(F)cc1 496.7, C-H in OCBr 401.6; ΔH 940.1 - 898.3 = 41.8 kJ/mol

NN1CCOCC1 + OO -> NN1CCOC(O)C1 + O; broken C-H in NN1CCOCC1 405.4, O-O in OO 209.5; formed C-O in NN1CCOC(O)C1 417.7, H-O in O 496.4; ΔH 614.9 - 914.1 = -299.2 kJ/mol